# Conformers, computed (gas phase, atoms numbered as in the SMILES, hydrogens last, ±0.1 kcal/mol)

## CC(=O)N[C@H]1CCC[C@H](c2ccccc2)C1

conformer: shape | energy above the lowest (kcal/mol)
1: C1-C2-N4-C5 -179°; C2-N4-C5-C6 76°; C8-C9-C10-C11 119°; N4 on C5 axial; C10 on C9 equatorial | 0.00
2: C1-C2-N4-C5 179°; C2-N4-C5-C6 160°; C8-C9-C10-C11 123°; N4 on C5 axial; C10 on C9 equatorial | 0.04
3: C1-C2-N4-C5 -177°; C2-N4-C5-C6 156°; C8-C9-C10-C11 118°; N4 on C5 axial; C10 on C9 equatorial | 0.04
4: C1-C2-N4-C5 -11°; C2-N4-C5-C6 153°; C8-C9-C10-C11 -59°; N4 on C5 axial; C10 on C9 equatorial | 2.42
5: C1-C2-N4-C5 10°; C2-N4-C5-C6 86°; C8-C9-C10-C11 118°; N4 on C5 axial; C10 on C9 equatorial | 2.60

## CC(=O)N[C@H]1CCC[C@@H](c2ccccc2)C1

1: C1-C2-N4-C5 -179°; C2-N4-C5-C6 80°; C8-C9-C10-C11 59°; N4 on C5 equatorial; C10 on C9 equatorial | 0.00
2: C1-C2-N4-C5 177°; C2-N4-C5-C6 157°; C8-C9-C10-C11 -117°; N4 on C5 equatorial; C10 on C9 equatorial | 0.08
3: C1-C2-N4-C5 174°; C2-N4-C5-C6 154°; C8-C9-C10-C11 60°; N4 on C5 equatorial; C10 on C9 equatorial | 0.10
4: C1-C2-N4-C5 180°; C2-N4-C5-C6 -63°; C8-C9-C10-C11 62°; N4 on C5 equatorial; C10 on C9 equatorial | 1.78
5: C1-C2-N4-C5 -12°; C2-N4-C5-C6 152°; C8-C9-C10-C11 -116°; N4 on C5 equatorial; C10 on C9 equatorial | 2.54

## CC(=O)O[C@H]1CCC[C@H](C(=O)O)C1

1: C1-C2-O4-C5 179°; C2-O4-C5-C6 81°; C8-C9-C10-O11 -128°; C9-C10-O12-H25 179°; O4 on C5 equatorial; C10 on C9 axial | 0.00
2: C1-C2-O4-C5 178°; C2-O4-C5-C6 80°; C8-C9-C10-O11 -128°; C9-C10-O12-H25 179°; O4 on C5 equatorial; C10 on C9 axial | 0.04
3: C1-C2-O4-C5 -179°; C2-O4-C5-C6 82°; C8-C9-C10-O11 9°; C9-C10-O12-H25 -178°; O4 on C5 equatorial; C10 on C9 axial | 0.10
4: C1-C2-O4-C5 180°; C2-O4-C5-C6 -64°; C8-C9-C10-O11 -125°; C9-C10-O12-H25 179°; O4 on C5 equatorial; C10 on C9 axial | 2.20
5: C1-C2-O4-C5 -179°; C2-O4-C5-C6 158°; C8-C9-C10-O11 -27°; C9-C10-O12-H25 177° | 4.91

## CC(=O)O[C@H]1CCC[C@@H](C(=O)O)C1

1: C1-C2-O4-C5 179°; C2-O4-C5-C6 157°; C8-C9-C10-O11 104°; C9-C10-O12-H25 178°; O4 on C5 equatorial; C10 on C9 equatorial | 0.00
2: C1-C2-O4-C5 -180°; C2-O4-C5-C6 82°; C8-C9-C10-O11 112°; C9-C10-O12-H25 179°; O4 on C5 equatorial; C10 on C9 equatorial | 0.01
3: C1-C2-O4-C5 179°; C2-O4-C5-C6 156°; C8-C9-C10-O11 18°; C9-C10-O12-H25 -178°; O4 on C5 equatorial; C10 on C9 equatorial | 0.12
4: C1-C2-O4-C5 -180°; C2-O4-C5-C6 82°; C8-C9-C10-O11 -122°; C9-C10-O12-H25 180°; O4 on C5 equatorial; C10 on C9 equatorial | 0.78
5: C1-C2-O4-C5 180°; C2-O4-C5-C6 -64°; C8-C9-C10-O11 8°; C9-C10-O12-H25 -179°; O4 on C5 equatorial; C10 on C9 equatorial | 2.82